# Bond lengths and angles of COC(=O)c1[nH]cnc1N (computed, isolated molecules, atoms numbered as in the SMILES, hydrogens last)

bond,length (Å)
C1-O2,1.431
O2-C3,1.351
C3=O4,1.215
C3-C5,1.433
C5:N6,1.387
N6:C7,1.343
C7:N8,1.321
N8:C9,1.365
C9-N10,1.365
C9:C5,1.384

angle,value (degrees)
C1-O2-C3,114.2
O2-C3-O4,123.5
O2-C3-C5,112.4
O4-C3-C5,124.1
C3-C5-N6,126.4
C3-C5-C9,128.7
N6-C5-C9,104.8
C5-N6-C7,106.9
N6-C7-N8,112.7
C7-N8-C9,105.1
N8-C9-N10,122.1
N8-C9-C5,110.5
N10-C9-C5,127.3